# Computed enthalpies of isomers (gas phase, 298.15 K, ±0.4 kcal/mol)

## C16H22N2O3S3

isomer: enthalpy above the lowest of these (kcal/mol)
- COC[C@]12CCS[C@@]1(NS(=O)(=O)c1ccc3c(c1)CCC3)NCS2: 0.0
- COC[C@]12CCS[C@]1(NS(=O)(=O)c1ccc3c(c1)CCC3)NCS2: 14.0

## C5H6N4O

- C=Cn1cnc(C(N)=O)n1: 0.0
- CC(=O)Nc1cnncn1: 5.8
- CC(=O)c1nncc(N)n1: 12.4
- NNC(=O)c1cccnn1: 25.4
- NC(=O)Cc1cnnnc1: 26.0
- CC(=O)Nc1cnnnc1: 28.2
- C/C(=N\O)c1cnncn1: 53.7
- Cc1nncnc1/C=N/O: 54.8